# Computed enthalpies of isomers (isolated molecules, 298.15 K)

## C11H13NO2 (±1 kJ/mol)

isomer: relative enthalpy (kJ/mol)
COC(=O)[C@H]1CC[C@H]1c1ccncc1: 3
COC(=O)[C@H]1CC[C@@H]1c1ccncc1: 0

## C9H14O3S (±1 kJ/mol)

COC(=O)[C@H]1CCC(=O)[C@@H](SC)C1: 1
COC(=O)[C@H]1CCC(=O)[C@H](SC)C1: 0

## C9H13NO (±0.9 kJ/mol)

C=C(C)/C=C(\C(N)=O)C1CC1: 12
C=C(C)/C=C(/C(N)=O)C1CC1: 0

## C8H9N3 (±2 kJ/mol)

[N-]=[N+]=NCCc1ccccc1: 124
Cc1ccc(CN=[N+]=[N-])cc1: 120
C[C@H](N=[N+]=[N-])c1ccccc1: 117
N/N=C/C=C/c1ccncc1: 114
c1cc(C2=NNCC2)ccn1: 61
N=C=NCc1ccc(N)cc1: 15
N#C[C@H](CN)c1ccncc1: 3
N#C[C@H](N)Cc1ccncc1: 0

## C15H23N3O (±1.2 kJ/mol)

c1cc(CCC[C@H]2CCC[C@@H]3NCOC[C@@H]23)cnn1: 35
c1cc(CCC[C@H]2CCC[C@H]3NCOC[C@@H]23)cnn1: 15
c1cc(CCC[C@H]2CCC[C@H]3NCOC[C@H]23)cnn1: 10
c1cc(CCC[C@H]2CCC[C@@H]3NCOC[C@H]23)cnn1: 0

## C6H13F2P (±1.7 kJ/mol)

CC(C)(C)[P@H]CC(F)F: 21
CP(C)CCCC(F)F: 0